Bond dissociation enthalpies of C=CC=C(C(=C)C)C(=O)c1ccc(C#N)cc1 (computed, isolated molecules, 298.15 K, ±3 kJ/mol):

bond: radicals formed | bond dissociation enthalpy (kJ/mol)
C-C: C=[C]C(=CC=C)C(=O)c1ccc(C#N)cc1 + [CH3] | 357.7
C-C: C=CC=[C]C(=C)C + N#Cc1ccc([C]=O)cc1 | 366.1
C-H: [CH2]C(=C)C(=CC=C)C(=O)c1ccc(C#N)cc1 + [H] | 377.4
C-H: C=[C]C=C(C(=C)C)C(=O)c1ccc(C#N)cc1 + [H] | 400.3
C-C: C=CC=C([C]=O)C(=C)C + N#Cc1cc[c]cc1 | 403.1
C-H: C=C[C]=C(C(=C)C)C(=O)c1ccc(C#N)cc1 + [H] | 428.7
C-C: C=CC=[C]C(=O)c1ccc(C#N)cc1 + C=[C]C | 454.3
C-H: [CH]=CC=C(C(=C)C)C(=O)c1ccc(C#N)cc1 + [H] | 468.3
C-H: [CH]=C(C)C(=CC=C)C(=O)c1ccc(C#N)cc1 + [H] | 472.3
C-H: C=CC=C(C(=C)C)C(=O)c1[c]cc(C#N)cc1 + [H] | 475.8
C-H: C=CC=C(C(=C)C)C(=O)c1c[c]c(C#N)cc1 + [H] | 479.1
C-C: [CH]=C + [CH]=C(C(=C)C)C(=O)c1ccc(C#N)cc1 | 488.2
C-C: C=CC=C(C(=C)C)C(=O)c1cc[c]cc1 + [C]#N | 555.8